Computed conformers of CC(C)/C(CC(F)(F)F)=N\O (gas phase, atoms numbered as in the SMILES, hydrogens last, machine-learned potential, ±0.4 kJ/mol)

conformer	shape	energy above the lowest (kJ/mol)
1	C1-C2-C4-C5 -99°; C2-C4-C5-C6 77°; C4-C5-C6-F7 173°; C4-N10-O11-H21 178°	0.00
2	C1-C2-C4-C5 117°; C2-C4-C5-C6 73°; C4-C5-C6-F7 58°; C4-N10-O11-H21 -180°	3.29